**Bond dissociation enthalpies, computed (isolated molecules, 298.15 K, some bonds left out, from a machine-learned potential, ±2 kJ/mol)**

**OCC1CCCC(F)O1**

bond: radicals formed; bond dissociation enthalpy (kJ/mol)
- C-O: [OH] + [CH2]C1CCCC(F)O1; 403
- C-C: [CH2]O + FC1CCC[CH]O1; 367
- C-F: OCC1CCC[CH]O1 + [F]; 495
- O-H: [O]CC1CCCC(F)O1 + [H]; 446
- C-H: O[CH]C1CCCC(F)O1 + [H]; 408
- C-H: OC[C]1CCCC(F)O1 + [H]; 410
- C-H: OCC1[CH]CCC(F)O1 + [H]; 421
- C-H: OCC1C[CH]CC(F)O1 + [H]; 417
- C-H: OCC1CC[CH]C(F)O1 + [H]; 422
- C-H: OCC1CCC[C](F)O1 + [H]; 413

**COC(=O)CNc1cccc(Cl)c1**

- C-O: C[O] + O=[C]CNc1cccc(Cl)c1; 428
- C-C: CO[C]=O + [CH2]Nc1cccc(Cl)c1; 356
- C-N: [CH2]C(=O)OC + [NH]c1cccc(Cl)c1; 295
- C-N: COC(=O)C[NH] + Clc1c[c]ccc1; 425
- C-Cl: COC(=O)CNc1c[c]ccc1 + [Cl]; 407
- C-H: [CH2]OC(=O)CNc1cccc(Cl)c1 + [H]; 418
- C-H: COC(=O)[CH]Nc1cccc(Cl)c1 + [H]; 334
- N-H: COC(=O)C[N]c1cccc(Cl)c1 + [H]; 385
- C-H: COC(=O)CNc1[c]ccc(Cl)c1 + [H]; 475
- C-H: COC(=O)CNc1c[c]cc(Cl)c1 + [H]; 471
- C-H: COC(=O)CNc1cc[c]c(Cl)c1 + [H]; 484
- C-H: COC(=O)CNc1[c]c(Cl)ccc1 + [H]; 479

**CC(=O)NC(Br)CCN**

- C-C: [CH3] + NCCC(Br)N[C]=O; 374
- C-N: C[C]=O + [NH]C(Br)CCN; 410
- C-N: CC([NH])=O + NCC[CH]Br; 413
- C-Br: CC(=O)N[CH]CCN + [Br]; 275
- C-C: CC(=O)N[CH]Br + [CH2]CN; 380
- C-N: [CH2]CC(Br)NC(C)=O + [NH2]; 371
- C-H: [CH2]C(=O)NC(Br)CCN + [H]; 410
- N-H: CC(=O)[N]C(Br)CCN + [H]; 460
- C-H: CC(=O)N[C](Br)CCN + [H]; 411
- C-H: CC(=O)NC(Br)C[CH]N + [H]; 393
- N-H: CC(=O)NC(Br)CC[NH] + [H]; 418

**O=[N+]([O-])c1cnccc1Br**

- C-Br: O=[N+]([O-])c1[c]ccnc1 + [Br]; 325
- C-H: O=[N+]([O-])c1[c]nccc1Br + [H]; 457
- C-H: O=[N+]([O-])c1cn[c]cc1Br + [H]; 455
- C-H: O=[N+]([O-])c1cnc[c]c1Br + [H]; 480
- C-N: O=[N+][O-] + Brc1[c]cncc1; 279

**C=CCC(C=O)C=COC(F)(F)F**

- C-C: [CH]=C + [CH2]C(C=O)C=COC(F)(F)F; 423
- C-C: [CH2]C=C + O=C[CH]C=COC(F)(F)F; 226
- C-C: C=CC[CH]C=COC(F)(F)F + [CH]=O; 282
- C-C: C=CC[CH]C=O + [CH]=COC(F)(F)F; 395
- C-O: [CH]=CC(C=O)CC=C + [O]C(F)(F)F; 462
- C-O: C=CCC(C=O)C=C[O] + F[C](F)F; 325
- C-F: C=CCC(C=O)C=CO[C](F)F + [F]; 535
- C-H: [CH]=CCC(C=O)C=COC(F)(F)F + [H]; 465
- C-H: C=[C]CC(C=O)C=COC(F)(F)F + [H]; 453
- C-H: C=C[CH]C(C=O)C=COC(F)(F)F + [H]; 366
- C-H: C=CC[C](C=O)C=COC(F)(F)F + [H]; 336
- C-H: C=CCC([C]=O)C=COC(F)(F)F + [H]; 375
- C-H: C=CCC([C]=COC(F)(F)F)C=O + [H]; 473
- C-H: C=CCC(C=O)C=[C]OC(F)(F)F + [H]; 472

**COC1CCC(=O)C(CO)C1**

- C-O: [CH3] + [O]C1CCC(=O)C(CO)C1; 354
- C-O: C[O] + O=C1CC[CH]CC1CO; 365
- C-C: COC1C[CH]C(=O)CC1 + [CH2]O; 339
- C-O: [CH2]C1CC(OC)CCC1=O + [OH]; 405
- C-H: [CH2]OC1CCC(=O)C(CO)C1 + [H]; 401
- C-H: CO[C]1CCC(=O)C(CO)C1 + [H]; 403
- C-H: COC1[CH]CC(=O)C(CO)C1 + [H]; 415
- C-H: COC1C[CH]C(=O)C(CO)C1 + [H]; 388
- C-H: COC1CCC(=O)[C](CO)C1 + [H]; 381
- C-H: COC1CCC(=O)C([CH]O)C1 + [H]; 400
- O-H: COC1CCC(=O)C(C[O])C1 + [H]; 448
- C-H: COC1[CH]C(CO)C(=O)CC1 + [H]; 414